Computed reaction enthalpies from bond strengths (gas phase, 298.15 K, bond dissociation enthalpies in kJ/mol, from a machine-learned potential, ±2 kJ/mol)

FC(F)C1CCCO1 + [H][H] → FCC1CCCO1 + F; broken C-F in FC(F)C1CCCO1 508.3, H-H in [H][H] 435.4; formed C-H in FCC1CCCO1 418.9, F-H in F 570.3; ΔH 943.7 - 989.2 = -45.5 kJ/mol

CC(C)CC=CBr + ClCl → CC(Cl)CC=CBr + CCl; broken C-C in CC(C)CC=CBr 372.2, Cl-Cl in ClCl 242.0; formed C-Cl in CC(Cl)CC=CBr 358.0, C-Cl in CCl 349.7; ΔH 614.2 - 707.7 = -93.5 kJ/mol